A relaxed molecule: computed positions (Å); atoms in the order of the SMILES, hydrogens last

# C[S@@](=O)[C@H]1CC[C@@H]1c1ccncc1

Bonds of each atom but hydrogen, with their lengths:
C1: S2 1.797, H14 1.089, H15 1.088, H16 1.087
S2: C1 1.797, O3 1.484, C4 1.804
O3: S2 1.484
C4: S2 1.804, C5 1.541, C7 1.550, H17 1.091
C5: C4 1.541, C6 1.543, H18 1.089, H19 1.087
C6: C5 1.543, C7 1.550, H20 1.088, H21 1.086
C7: C4 1.550, C6 1.550, C8 1.494, H22 1.092
C8: C7 1.494, C9 1.394, C13 1.393
C9: C8 1.394, C10 1.387, H23 1.083
C10: C9 1.387, N11 1.337, H24 1.083
N11: C10 1.337, C12 1.335
C12: N11 1.335, C13 1.391, H25 1.083
C13: C8 1.393, C12 1.391, H26 1.082

Positions:
C1 -1.985 0.635 -1.754
S2 -1.893 -1.159 -1.723
O3 -0.923 -1.554 -2.775
C4 -1.012 -1.289 -0.154
C5 -0.513 -2.704 0.197
C6 0.790 -2.055 0.710
C7 0.458 -0.798 -0.134
C8 0.776 0.561 0.398
C9 0.313 0.995 1.639
C10 0.637 2.270 2.080
N11 1.382 3.134 1.383
C12 1.827 2.714 0.197
C13 1.556 1.456 -0.330
H14 -2.569 0.984 -0.904
H15 -0.976 1.042 -1.728
H16 -2.476 0.909 -2.684
H17 -1.630 -0.843 0.626
H18 -0.338 -3.278 -0.712
H19 -1.110 -3.285 0.895
H20 0.733 -1.833 1.774
H21 1.729 -2.555 0.493
H22 0.860 -0.919 -1.142
H23 -0.294 0.353 2.265
H24 0.284 2.620 3.042
H25 2.430 3.419 -0.361
H26 1.945 1.179 -1.301